**Computed proton affinities (isolated molecules, 298.15 K, ±0.02 eV)**

Nc1cccc(CCF)c1

ion formed           atom  proton affinity (eV)
[NH3+]c1cccc(CCF)c1  N     9.203

Nc1cccc(CCc2ccccc2)c1

ion formed                  atom  proton affinity (eV)
[NH3+]c1cccc(CCc2ccccc2)c1  N     9.401

Nc1cccc(C[N+](=O)[O-])c1

ion formed                     atom  proton affinity (eV)
[NH3+]c1cccc(C[N+](=O)[O-])c1  N     8.907

O=C(O)CCc1cccc(-c2ccccc2)c1

ion formed                       atom  proton affinity (eV)
OC(=[OH+])CCc1cccc(-c2ccccc2)c1  O     8.784